**Enthalpies of isomers (computed, gas phase, 298.15 K)**

C12H13NO2S (±0.03 eV):

| isomer | ΔH relative to the lowest isomer listed (eV) |
| --- | --- |
| CS/C(=C\c1ccc([N+](=O)[O-])cc1)C1CC1 | 2.963 |
| C=C[C@H](C)S/C=C/c1ccc([N+](=O)[O-])cc1 | 2.615 |
| C=C[C@H](S/C=C\Oc1ccccc1)C(N)=O | 0.081 |
| CS(=O)(=O)[C@H]1CC[C@@H]1c1ccc(C#N)cc1 | 0.000 |

C8H14N2O2 (±0.02 eV):

| isomer | ΔH relative to the lowest isomer listed (eV) |
| --- | --- |
| CN(CC(N)=O)C(=O)CC1CC1 | 0.574 |
| C=C[C@H](N)OC/C=C\NC(C)=O | 1.446 |
| CC(=O)CC[C@](N)(C#N)CCO | 0.830 |
| CN(CCC#N)C(=O)CCCO | 0.590 |
| CC(=O)[C@H]1CC(=O)N(N(C)C)C1 | 1.329 |
| CN(C)CC(=O)O/N=C\C1CC1 | 3.415 |
| CC(C)(C)[C@H](NCC#N)C(=O)O | 0.298 |
| C=C(C)CNC(=O)CNC(C)=O | 0.000 |
| NC(=O)N1CCO[C@H](C2CC2)C1 | 1.022 |
| O=C(O)N1CCN(C2CC2)CC1 | 1.157 |
| O=[N+]([O-])[C@H]1CCC[C@H](C2CC2)N1 | 3.637 |
| CC(=O)NCC(=O)/C=C/CCN | 0.639 |

C8H14O (±0.008 eV):

| isomer | ΔH relative to the lowest isomer listed (eV) |
| --- | --- |
| CC(=O)/C(C)=C\C(C)C | 0.120 |
| CC(=O)/C(C)=C/C(C)C | 0.000 |

C4H9O6P (±0.009 eV):

| isomer | ΔH relative to the lowest isomer listed (eV) |
| --- | --- |
| O=P(O)(O)O[C@H]1C[C@H](O)CO1 | 0.094 |
| O=P(O)(O)O[C@H]1C[C@@H](O)CO1 | 0.000 |

C5H10O3 (±0.016 eV):

| isomer | ΔH relative to the lowest isomer listed (eV) |
| --- | --- |
| COCC[C@H](O)C=O | 1.138 |
| COCOCC(C)=O | 1.248 |
| COC[C@H](C=O)CO | 1.300 |
| CC(=O)OCCCO | 0.000 |
| CC(=O)CCC(O)O | 0.042 |
| CCOCC(=O)OC | 0.661 |
| CO[C@](C)(O)C(C)=O | 0.472 |
| OC[C@H]1CO[C@@H](O)C1 | 0.589 |

C10H13NOS (±0.01 eV):

| isomer | ΔH relative to the lowest isomer listed (eV) |
| --- | --- |
| C=C[C@H](OC/C=C\N)c1cccs1 | 0.000 |
| C=C[C@H](OC/C=C/N)c1cccs1 | 0.028 |

C5H5ClN2O (±0.018 eV):

| isomer | ΔH relative to the lowest isomer listed (eV) |
| --- | --- |
| N#CC/C=N/C(=O)CCl | 0.386 |
| N#CC[C@H]1C(=O)N[C@@H]1Cl | 0.000 |

C15H14N2O (±0.012 eV):

| isomer | ΔH relative to the lowest isomer listed (eV) |
| --- | --- |
| Nc1ccc(/C=N\C(=O)Cc2ccccc2)cc1 | 0.070 |
| Nc1ccc(/C=N/C(=O)Cc2ccccc2)cc1 | 0.000 |